**Geometry, calculated (gas phase, Å, at the energy minimum)**

39
C14H22N2O
H 0.82 3.10 2.84
H 2.05 1.04 1.82
C -1.61 2.67 0.28
N -0.79 2.41 -0.93
H -2.34 3.47 0.18
H -0.40 -3.11 1.08
H 1.33 2.56 -0.47
H -0.42 0.21 0.26
H -3.14 -2.21 -3.16
C 0.57 0.67 0.29
C -0.86 -1.88 -1.97
C 0.08 1.10 2.70
C 0.39 2.15 -0.07
H 1.98 -1.84 -2.77
C 1.41 -1.55 -0.71
N -1.95 -3.03 -0.41
C -0.69 -2.78 0.10
C 2.33 -2.13 -1.78
H -0.88 0.59 2.55
H 0.38 0.91 3.73
H 2.35 -3.21 -1.74
C 1.44 -0.02 -0.76
H 3.35 -1.75 -1.66
H -2.10 1.77 0.67
H 1.10 0.29 -1.75
H 1.27 -0.53 1.94
H 1.79 -1.87 0.27
C -0.09 2.60 2.49
O -3.22 -2.65 -2.31
C -0.30 2.99 1.03
H 2.47 0.33 -0.66
C 1.09 0.52 1.72
H -0.63 -1.37 -2.89
H -0.07 4.04 0.88
C -2.04 -2.49 -1.65
H -2.69 -3.53 0.05
H -0.91 2.99 3.10
H -1.08 1.60 -1.47
C 0.01 -2.07 -0.84

Structure: C[C@@H](C[C@H]1CCC[C@@H]2CN[C@@H]21)c1c[nH]c(O)c1

27
C7H16N2O2
H 1.71 0.56 -3.05
H 0.22 -0.99 -1.95
C 1.46 2.31 -1.76
H 2.10 1.86 -0.01
H -0.87 -2.95 1.97
H -1.41 0.73 -1.03
N 1.90 -0.04 -0.96
C -1.19 -0.75 0.49
H 2.42 -0.82 -1.33
H -2.49 0.65 1.50
H 2.31 2.73 -2.31
O 1.59 2.60 -0.38
C 1.40 0.83 -2.05
H -3.23 -0.15 0.11
C 0.48 -0.11 -1.38
C -0.59 0.33 -0.42
H -0.23 1.17 0.18
H 0.55 2.80 -2.11
N -0.88 -2.09 2.50
H -0.29 -2.25 3.31
O 1.02 -1.45 1.33
C -0.30 -1.05 1.70
H -3.01 -1.03 1.63
H 1.43 -0.75 0.80
C -2.57 -0.30 0.96
H -0.24 -0.15 2.32
H -1.28 -1.68 -0.08

Structure: C[C@@H](C[C@@H]1N[C@@H]1CO)[C@@H](N)O

27
C7H16N2O2
H -1.97 0.11 1.87
H 1.61 -2.24 0.79
O 1.44 -1.42 -1.87
C -2.01 1.09 1.42
C 2.31 -0.97 -0.85
H 0.98 1.30 -0.33
H 0.59 1.89 1.27
O -0.72 0.45 -2.03
N 2.22 -0.37 1.65
C -1.57 0.22 -0.89
C 0.39 1.08 0.56
C 0.82 -0.22 1.19
C -1.10 1.19 0.20
H -3.04 1.29 1.15
H -1.71 1.83 2.17
H 2.76 0.40 1.27
N -1.61 -1.15 -0.45
H 0.74 -0.76 -1.96
H -2.08 -1.73 -1.13
H -2.59 0.50 -1.17
H -1.23 2.18 -0.24
H 3.23 -1.54 -0.94
H 0.12 -0.64 1.90
C 1.73 -1.19 0.53
H -1.17 0.13 -2.81
H -0.69 -1.52 -0.31
H 2.57 0.09 -0.98

Structure: C[C@@H](C[C@@H]1N[C@@H]1CO)[C@H](N)O

27
C7H16N2O2
H -2.38 -1.72 1.99
H 0.87 0.34 1.57
H -1.37 -2.07 -1.24
H 0.31 -0.33 -1.51
C -1.68 -1.65 -0.30
C -0.26 0.41 -0.95
C -3.01 -2.13 0.23
H 1.86 2.34 1.91
N -0.65 -1.49 0.74
H -0.88 0.96 -1.67
H 0.97 2.62 -2.06
C 1.58 2.05 -1.37
C -1.16 -0.30 0.02
C 0.71 1.40 -0.30
H -1.79 0.33 0.65
H -3.02 -3.22 0.21
O 2.40 1.71 1.43
C 1.54 0.75 0.81
H -3.82 -1.76 -0.39
H 2.32 2.72 -0.92
H 3.00 0.01 -0.37
N 2.33 -0.34 0.30
H 0.27 -1.71 0.38
H 2.11 1.30 -1.95
O -3.23 -1.66 1.54
H 0.12 2.19 0.19
H 2.86 -0.74 1.06

Structure: C[C@@H](C[C@@H]1N[C@H]1CO)[C@@H](N)O

39
C15H20N4
H 3.03 1.30 -2.19
C 3.13 -0.86 -2.38
H -1.81 -1.24 5.29
H 0.81 1.30 -1.42
C 0.45 2.41 1.63
H 2.94 -0.81 -3.45
C 2.43 -2.07 -1.78
H 2.72 -2.17 -0.73
C -0.99 -0.65 -1.31
C 2.60 0.41 -1.73
H 2.71 -2.98 -2.29
N -0.18 2.03 0.48
H -0.90 2.05 -2.14
H 4.21 -0.93 -2.23
C 0.52 -0.69 -1.22
H -0.23 0.66 5.03
C -1.71 0.59 -0.72
N 0.97 -1.94 -1.82
H 2.90 0.41 -0.67
C -2.36 -1.27 3.20
C -1.86 1.73 -1.73
C -1.29 0.38 1.80
C -0.58 0.86 2.92
H -2.72 0.27 -0.46
N 0.30 1.90 2.82
H 1.15 3.23 1.52
H 0.67 -1.94 -2.79
C -1.66 -0.78 4.32
C -1.04 1.04 0.55
H 0.82 -0.74 -0.16
H -1.35 -1.55 -0.81
H -2.47 1.38 -2.56
H -2.73 -1.09 1.11
H -3.05 -2.10 3.32
C -0.78 0.27 4.19
C -2.19 -0.70 1.96
H -2.34 2.59 -1.28
N 1.15 0.46 -1.88
H -1.28 -0.73 -2.36

Structure: C[C@@H](CC1NCCCN1)c1ncnc2ccccc12